Calculated isomers of C5H7NO3 (isolated molecules, 298.15 K, from a machine-learned potential, ±0.19 kcal/mol)

isomer	ΔH relative to the lowest isomer listed (kcal/mol)
N[C@H]1C[C@@H](C=O)OC1=O	0.0
N[C@H]1C[C@H](C=O)OC1=O	0.6